Relaxed molecules, computed positions (pm). Atoms in the order of the SMILES, hydrogens last

CC(=O)C/N=C/C#N:

Double bonds: C2=O3, N5=C6
Triple bond: C7#N8

Angles: C1–C2–O3 123°, C1–C2–C4 118°, O3–C2–C4 119°, C2–C4–N5 112°, C4–N5–C6 116°, N5–C6–C7 120°, C6–C7–N8 177°

N5=C6 E: C4 and C7 on opposite sides

14
CC(=O)C/N=C/C#N
C 5.0 191.2 -87.1
C -54.5 62.3 -135.7
O -77.7 39.6 -252.0
C -90.6 -42.9 -31.2
N -0.9 -40.0 82.3
C 52.2 -150.6 114.7
C 142.8 -156.7 226.8
N 215.6 -167.5 316.0
H 8.8 262.1 -169.1
H 105.3 172.6 -48.7
H -53.0 230.9 -3.9
H -96.7 -140.1 -80.7
H -190.1 -16.0 5.3
H 33.7 -244.8 62.9

C#CCCC(=O)Br:

Double bond: C5=O6
Triple bond: C1#C2

Angles: C1–C2–C3 178°, C2–C3–C4 111°, C3–C4–C5 112°, C4–C5–O6 128°, C4–C5–Br7 112°, O6–C5–Br7 121°

12
C#CCCC(=O)Br
C -117.9 -235.1 -118.8
C -49.3 -161.9 -52.1
C 31.5 -69.8 27.2
C -5.8 75.1 -3.1
C 76.4 171.2 77.9
O 160.4 145.3 156.9
Br 29.7 358.0 39.4
H -177.8 -300.6 -177.1
H 137.2 -85.9 6.2
H 17.4 -90.1 133.3
H -110.8 94.8 18.4
H 9.0 99.1 -108.3

C(/C=C/c1ccncc1)=N/[C@H]1CO1:

Double bonds: C1=N10, C2=C3
Aromatic bonds: C4:C5, C4:C9, C5:C6, C6:N7, N7:C8, C8:C9

Angles: C2–C1–N10 130°, C1–C2–C3 119°, C2–C3–C4 126°, C3–C4–C5 120°, C3–C4–C9 123°, C5–C4–C9 117°, C4–C5–C6 120°, C5–C6–N7 124°, C6–N7–C8 117°, N7–C8–C9 124°, C4–C9–C8 119°, C1–N10–C11 123°, N10–C11–C12 121°, N10–C11–O13 123°, C12–C11–O13 60°, C11–C12–O13 59°, C11–O13–C12 61°

C2=C3 E: C1 and C4 on opposite sides
C1=N10 Z: C2 and C11 on the same side

23
C(/C=C/c1ccncc1)=N/[C@H]1CO1
C -83.3 64.4 211.2
C -33.1 35.5 77.2
C -118.8 -6.3 -17.6
C -84.1 -38.6 -155.9
C -185.1 -69.0 -247.1
C -151.8 -99.1 -378.7
N -26.6 -101.7 -424.6
C 70.0 -73.1 -336.6
C 47.2 -41.3 -203.7
N -21.4 105.8 314.9
C 118.1 128.4 317.5
C 209.3 25.2 365.3
O 208.4 63.7 226.7
H -190.6 50.1 223.7
H 71.9 48.8 57.2
H -223.6 -17.4 8.5
H -288.8 -68.9 -216.2
H -229.4 -122.4 -450.4
H 171.2 -76.0 -374.9
H 131.0 -20.3 -138.7
H 142.6 232.2 337.4
H 168.7 -73.3 384.7
H 298.5 52.5 419.8

C[C@H](C=[N+]=[N-])CS(C)(=O)=O:

Double bonds: C3=N4, N4=N5, S7=O9, S7=O10

Angles: C1–C2–C3 110°, C1–C2–C6 109°, C3–C2–C6 113°, C2–C3–N4 121°, C3–N4–N5 179°, C2–C6–S7 115°, C6–S7–C8 106°, C6–S7–O9 108°, C6–S7–O10 107°, C8–S7–O9 108°, C8–S7–O10 107°, O9–S7–O10 120°

C2 [C@H]: H14, C3, C6 anticlockwise seen from C1

20
C[C@H](C=[N+]=[N-])CS(C)(=O)=O
C 26.3 -167.0 189.2
C -15.1 -49.2 101.3
C -128.7 -90.0 11.6
N -228.9 -10.0 -8.4
N -315.1 62.1 -26.7
C 107.3 1.7 24.7
S 83.3 156.4 -61.2
C 13.3 114.9 -218.0
O -14.0 232.4 12.2
O 213.6 210.8 -86.1
H -57.5 -200.0 250.2
H 108.7 -139.4 254.9
H 58.8 -251.2 127.9
H -49.6 32.6 164.6
H -136.3 -186.7 -35.6
H 188.8 25.3 93.3
H 144.2 -71.0 -47.8
H 1.9 210.0 -269.7
H -83.3 67.4 -204.2
H 82.4 50.8 -271.9